## Enthalpies of isomers of C15H17NO (calculated, gas phase, 298.15 K, machine-learned potential, ±0.3 kcal/mol)

isomer,enthalpy above the lowest of these (kcal/mol)
N#Cc1ccc([C@@H]2CCC=C[C@@H]2CCO)cc1,1.2
N#Cc1ccc([C@@H]2CCC=C[C@H]2CCO)cc1,0.0